Electron affinities of radicals (computed, gas phase, 298.15 K, ±2 kJ/mol):

| radical | anion | electron affinity (kJ/mol) |
| --- | --- | --- |
| [C]#Cc1cnc(CN)nc1 | [C-]#Cc1cnc(CN)nc1 | 351.9 |
| N[C](C(=O)O)C(=O)NCC=O | N[C-](C(=O)O)C(=O)NCC=O | 229.0 |
| NC(C([O])=O)C(=O)NCC=O | NC(C(=O)[O-])C(=O)NCC=O | 422.7 |
| NC(C(=O)O)C(=O)[N]CC=O | NC(C(=O)O)C(=O)[N-]CC=O | 395.3 |
| NC(C(=O)O)C(=O)N[CH]C=O | NC(C(=O)O)C(=O)N[CH-]C=O | 232.4 |
| CC([CH]C=O)CF | CC([CH-]C=O)CF | 189.7 |
| [NH]C(=O)CC#CCC1CC1 | [NH-]C(=O)CC#CCC1CC1 | 295.5 |
| NC(=O)[CH]C#CCC1CC1 | NC(=O)[CH-]C#CCC1CC1 | 174.8 |
| Cc1ncc([N]C(=O)NCc2cnsn2)cc1C#N | Cc1ncc([N-]C(=O)NCc2cnsn2)cc1C#N | 336.3 |
| Cc1ncc(NC(=O)[N]Cc2cnsn2)cc1C#N | Cc1ncc(NC(=O)[N-]Cc2cnsn2)cc1C#N | 359.3 |
| COc1cccc(O[CH]C#N)c1 | COc1cccc(O[CH-]C#N)c1 | 167.7 |
| CSC1[CH]C(=O)N(C(C)C)CC1 | CSC1[CH-]C(=O)N(C(C)C)CC1 | 172.1 |
| CP(C)C(C[NH])CC(F)F | CP(C)C(C[NH-])CC(F)F | 131.5 |